Distorted molecules, calculated positions (Å) and forces (eV/Å, ±0.009). Atoms in the order of the SMILES, hydrogens last

O=C(Cc1cccs1)OCCCl:

Energy above the relaxed shape: 4.203 eV

{"atoms": ["O", "C", "C", "C", "C", "C", "C", "S", "O", "C", "C", "Cl", "H", "H", "H", "H", "H", "H", "H", "H", "H"],
 "positions": [[0.394, 1.403, 1.767], [0.438, 1.351, 0.68], [1.669, 1.142, -0.316], [1.611, -0.435, -0.618], [0.701, -1.093, -1.403], [0.96, -2.474, -1.42], [2.098, -2.769, -0.387], [2.729, -1.376, 0.229], [-0.644, 1.538, -0.055], [-1.929, 1.746, 0.555], [-2.449, 0.488, 1.135], [-2.941, -0.46, -0.308], [2.433, 1.475, 0.18], [1.508, 1.55, -1.208], [0.085, -0.617, -1.91], [0.491, -3.146, -1.932], [2.452, -3.803, -0.154], [-2.681, 2.285, 0.018], [-1.657, 2.496, 1.464], [-3.282, 0.657, 1.757], [-1.763, 0.088, 1.65]],
 "forces": [[0.929, 0.102, 13.727], [1.189, 0.236, -12.843], [-5.764, -5.691, 1.48], [0.853, 3.449, 1.274], [6.39, -4.356, 4.299], [5.885, 3.291, 6.544], [-3.437, -2.174, -3.74], [-0.216, 0.247, 0.085], [-2.706, 0.261, -3.503], [2.335, 2.604, 4.264], [-4.224, 2.869, -4.594], [-0.083, -0.622, 0.442], [4.759, 1.407, 2.404], [-0.685, 2.257, -3.247], [-5.762, 4.006, -4.564], [-2.621, -4.039, -2.782], [-0.228, 1.303, -0.231], [0.332, 0.019, -1.307], [-0.868, -1.637, -1.629], [-1.166, 0.186, 0.423], [5.091, -3.715, 3.495]]}

Cc1ccc(CC#N)s1:

Energy above the relaxed shape: 2.834 eV

{"atoms": ["C", "C", "C", "C", "C", "C", "C", "N", "S", "H", "H", "H", "H", "H", "H", "H"],
 "positions": [[2.542, -1.294, -0.313], [1.22, -0.796, 0.019], [0.41, -0.931, 1.075], [-0.77, -0.378, 1.091], [-0.93, 0.278, -0.089], [-2.228, 1.247, -0.644], [-1.72, 2.609, -0.747], [-1.747, 3.661, -0.886], [0.428, 0.112, -1.1], [2.558, -1.97, -1.06], [3.08, -1.904, 0.627], [3.401, -0.464, -0.43], [0.836, -1.598, 1.849], [-1.499, -0.235, 1.841], [-2.649, 0.848, -1.531], [-2.9, 1.133, 0.252]],
 "forces": [[4.834, 1.274, 5.234], [0.531, 0.159, -0.578], [5.691, -4.826, 3.695], [-4.2, 2.988, -1.224], [-2.989, 2.461, -2.792], [3.323, -2.299, 3.958], [-1.667, -14.853, 1.484], [0.569, 15.229, -1.873], [-1.233, 1.466, -1.749], [0.122, -1.893, -2.763], [-1.782, 1.402, -2.094], [-2.219, -1.57, -0.235], [-0.584, 0.589, -0.01], [-0.398, -0.494, 0.925], [-0.275, -0.137, -0.75], [0.276, 0.505, -1.229]]}

CC(C)/C=C\N(C)CC1CC1:

Energy above the relaxed shape: 0.628 eV

{"atoms": ["C", "C", "C", "C", "C", "N", "C", "C", "C", "C", "C", "H", "H", "H", "H", "H", "H", "H", "H", "H", "H", "H", "H", "H", "H", "H", "H", "H", "H", "H"],
 "positions": [[2.569, -0.426, -1.489], [1.139, -0.944, -1.326], [0.794, -1.901, -2.464], [0.967, -1.647, -0.006], [0.584, -1.22, 1.214], [0.232, 0.029, 1.708], [-0.618, 0.003, 2.883], [-0.039, 1.124, 0.8], [-1.358, 1.026, 0.072], [-1.975, 2.252, -0.681], [-2.575, 1.686, 0.654], [3.278, -1.255, -1.44], [2.829, 0.277, -0.7], [2.695, 0.07, -2.453], [0.461, -0.095, -1.399], [0.921, -1.418, -3.433], [1.446, -2.775, -2.436], [-0.236, -2.249, -2.385], [1.259, -2.692, -0.021], [0.581, -1.968, 1.998], [-1.656, -0.262, 2.656], [-0.611, 0.987, 3.35], [-0.225, -0.717, 3.598], [-0.033, 2.048, 1.387], [0.787, 1.195, 0.095], [-1.523, 0.093, -0.451], [-2.421, 2.169, -1.515], [-1.351, 3.179, -0.444], [-2.453, 2.221, 1.585], [-3.529, 1.198, 0.531]],
 "forces": [[0.002, -0.005, -0.031], [-0.03, 0.022, 0.005], [-0.031, 0.017, -0.008], [-0.002, 0.011, 0.045], [0.016, -0.037, -0.047], [-0.082, 0.0, -0.035], [-0.005, 0.001, 0.008], [0.081, 0.255, -0.23], [-0.987, 0.511, -0.907], [5.062, 1.236, 9.1], [0.14, -0.069, -1.462], [0.003, -0.004, 0.006], [-0.003, 0.007, 0.013], [0.005, -0.002, 0.011], [0.008, -0.006, -0.003], [-0.001, -0.005, 0.006], [0.014, -0.019, -0.002], [0.021, 0.003, -0.001], [-0.001, -0.001, -0.001], [0.007, 0.011, -0.003], [-0.014, -0.004, 0.0], [0.004, 0.009, 0.008], [0.002, 0.0, 0.0], [0.012, 0.003, 0.002], [0.009, -0.002, 0.023], [-0.002, -0.138, 0.173], [-3.142, -0.693, -5.747], [-1.098, -1.201, -0.908], [0.014, 0.259, -0.187], [-0.004, -0.157, 0.167]]}

C=C[C@@H](C#CC)S/C=C\SC:

Energy above the relaxed shape: 0.969 eV

{"atoms": ["C", "C", "C", "C", "C", "C", "S", "C", "C", "S", "C", "H", "H", "H", "H", "H", "H", "H", "H", "H", "H", "H", "H"],
 "positions": [[2.471, -0.964, -1.922], [1.882, -1.892, -1.163], [1.405, -1.67, 0.279], [1.811, -0.312, 0.751], [2.081, 0.828, 1.171], [2.468, 2.149, 1.781], [-0.462, -1.859, 0.402], [-0.953, -0.641, -0.658], [-2.179, -0.082, -0.644], [-3.47, -0.597, 0.445], [-4.516, 0.767, 0.41], [2.773, -1.224, -2.979], [2.637, 0.005, -1.603], [1.711, -2.866, -1.504], [1.758, -2.385, 0.971], [2.82, 2.71, 0.898], [3.18, 1.961, 2.471], [1.593, 2.562, 2.136], [-0.195, -0.209, -1.392], [-2.486, 0.588, -1.368], [-3.973, 1.594, 0.832], [-5.341, 0.448, 1.075], [-4.843, 1.03, -0.532]],
 "forces": [[-0.194, -2.323, -1.952], [0.099, 1.019, 1.405], [-0.399, 2.473, -1.316], [0.29, 2.172, 1.134], [-0.489, -2.65, -0.497], [-1.004, -1.813, -4.778], [1.081, -0.966, 0.625], [0.433, 2.152, -1.708], [0.155, -1.655, 1.532], [1.605, -1.979, -0.346], [-0.356, 0.422, 2.245], [-0.378, 0.311, 1.39], [0.338, 1.73, 0.7], [-0.201, -1.26, -0.657], [0.458, -0.99, 0.509], [0.154, 0.263, 0.853], [2.246, -0.091, 2.234], [-1.586, 1.187, 1.076], [-1.048, -0.895, 0.983], [-0.315, 1.396, -1.363], [-0.189, 0.561, 0.355], [0.215, 0.605, -0.456], [-0.915, 0.331, -1.966]]}

CCCO/C=C/CC#N:

Energy above the relaxed shape: 9.242 eV

{"atoms": ["C", "C", "C", "O", "C", "C", "C", "C", "N", "H", "H", "H", "H", "H", "H", "H", "H", "H", "H", "H"],
 "positions": [[0.247, -2.463, -2.219], [0.079, -2.579, -0.853], [-0.17, -1.183, 0.082], [0.944, -0.151, -0.272], [0.745, 0.796, 0.288], [0.07, 1.418, 1.192], [-0.007, 2.743, 1.758], [-0.967, 3.573, 1.495], [-1.809, 4.286, 0.87], [-0.591, -2.115, -2.692], [0.414, -3.132, -2.801], [1.175, -1.663, -2.715], [0.96, -2.927, -0.508], [-0.703, -3.187, -0.59], [-1.179, -0.631, -0.62], [-0.188, -1.431, 1.157], [1.846, 1.481, 0.2], [-1.08, 0.765, 1.282], [0.918, 3.297, 1.491], [-0.142, 2.744, 2.858]],
 "forces": [[1.635, 11.139, -0.21], [0.213, 3.874, 4.428], [-1.559, -0.607, -6.342], [-0.538, -17.299, -7.049], [5.881, 18.027, 6.873], [-8.178, -3.818, 1.222], [6.6, -2.586, 3.195], [-12.018, 9.392, -8.39], [5.316, -4.477, 4.716], [-2.487, 1.718, -1.037], [2.507, -9.421, -5.583], [-2.541, -1.861, 2.121], [2.728, -1.663, 1.965], [-1.87, -1.585, 0.735], [2.586, -1.61, 3.113], [-0.247, 0.71, -0.631], [-2.294, -0.899, -0.215], [2.964, 2.029, 0.369], [0.067, -0.311, 0.546], [1.235, -0.751, 0.174]]}

F[C@@H](CCl)c1ccncc1:

Energy above the relaxed shape: 2.935 eV

{"atoms": ["F", "C", "C", "Cl", "C", "C", "C", "N", "C", "C", "H", "H", "H", "H", "H", "H", "H"],
 "positions": [[0.223, -0.941, 2.363], [-0.172, 0.194, 1.527], [1.016, 1.192, 1.79], [0.615, 2.66, 0.906], [-0.295, -0.347, 0.191], [0.588, -1.167, -0.459], [0.371, -1.487, -1.876], [-0.571, -0.941, -2.623], [-1.286, 0.096, -1.969], [-1.237, 0.597, -0.682], [-0.955, 0.697, 1.965], [1.265, 1.32, 2.937], [1.867, 0.778, 1.337], [1.199, -1.717, 0.138], [0.966, -2.395, -2.275], [-1.916, 0.602, -2.623], [-1.775, 1.243, -0.38]],
 "forces": [[-0.673, 1.037, -0.258], [4.284, -1.852, 2.484], [-0.744, -0.702, 1.386], [0.164, 0.611, 0.328], [-2.199, 4.878, -3.284], [-2.966, 0.743, -2.176], [0.559, -1.368, 1.098], [0.083, 1.158, 1.995], [0.889, -0.194, -0.097], [9.719, -13.477, -3.66], [-2.476, 0.305, 0.66], [-1.043, 0.05, -2.375], [1.258, -0.42, -0.565], [2.069, -1.589, 1.24], [-0.993, 1.84, 0.34], [-1.132, 0.632, -1.272], [-6.798, 8.35, 4.157]]}